**Conformers (computed, gas phase, atoms numbered as in the SMILES, hydrogens last, ±0.4 kJ/mol)**

CN1CCC[C@@H](CC[C@@H]2CCCCS2)[C@@]1(Br)C(=O)C(F)(F)F:

{"conformer": "1", "shape": "C5-C6-C7-C8 -58°; C6-C7-C8-C9 -174°; C7-C8-C9-C10 61°; C6-C15-C17-O18 120°; C15-C17-C19-F20 -110°; C1 on N2 equatorial; C7 on C6 axial; Br16 on C15 axial; C17 on C15 equatorial; C8 on C9 equatorial", "energy_above_the_lowest_kj_per_mol": 0.0}
{"conformer": "2", "shape": "C5-C6-C7-C8 66°; C6-C7-C8-C9 167°; C7-C8-C9-C10 -75°; C6-C15-C17-O18 115°; C15-C17-C19-F20 19°; C1 on N2 equatorial; C7 on C6 axial; Br16 on C15 axial; C17 on C15 equatorial; C8 on C9 equatorial", "energy_above_the_lowest_kj_per_mol": 6.2}
{"conformer": "3", "shape": "C5-C6-C7-C8 -57°; C6-C7-C8-C9 -55°; C7-C8-C9-C10 -61°; C6-C15-C17-O18 5°; C15-C17-C19-F20 139°; C1 on N2 equatorial; C7 on C6 axial; Br16 on C15 axial; C17 on C15 equatorial; C8 on C9 equatorial", "energy_above_the_lowest_kj_per_mol": 15.1}
{"conformer": "4", "shape": "C5-C6-C7-C8 -65°; C6-C7-C8-C9 -166°; C7-C8-C9-C10 -64°; C6-C15-C17-O18 -93°; C15-C17-C19-F20 80°", "energy_above_the_lowest_kj_per_mol": 21.1}

CN1CCC[C@@H](CC[C@@H]2CCCCS2)[C@]1(Br)C(=O)C(F)(F)F:

{"conformer": "1", "shape": "C5-C6-C7-C8 -73°; C6-C7-C8-C9 -180°; C7-C8-C9-C10 -176°; C6-C15-C17-O18 120°; C15-C17-C19-F20 91°", "energy_above_the_lowest_kj_per_mol": 0.0}
{"conformer": "2", "shape": "C5-C6-C7-C8 -88°; C6-C7-C8-C9 175°; C7-C8-C9-C10 -172°; C6-C15-C17-O18 -8°; C15-C17-C19-F20 14°; C1 on N2 axial; C7 on C6 equatorial; Br16 on C15 axial; C17 on C15 equatorial; C8 on C9 axial", "energy_above_the_lowest_kj_per_mol": 12.4}
{"conformer": "3", "shape": "C5-C6-C7-C8 -57°; C6-C7-C8-C9 -176°; C7-C8-C9-C10 -168°; C6-C15-C17-O18 105°; C15-C17-C19-F20 156°", "energy_above_the_lowest_kj_per_mol": 22.0}
{"conformer": "4", "shape": "C5-C6-C7-C8 -147°; C6-C7-C8-C9 57°; C7-C8-C9-C10 180°; C6-C15-C17-O18 99°; C15-C17-C19-F20 155°", "energy_above_the_lowest_kj_per_mol": 23.1}
{"conformer": "5", "shape": "C5-C6-C7-C8 -53°; C6-C7-C8-C9 -174°; C7-C8-C9-C10 -179°; C6-C15-C17-O18 -131°; C15-C17-C19-F20 25°", "energy_above_the_lowest_kj_per_mol": 29.6}